Tautomeric equilibria, computed (isolated molecules, 298.15 K, machine-learned potential, ±0.5 kcal/mol):

tautomer A	tautomer B	ΔH (A to B) (kcal/mol)	ΔG (A to B) (kcal/mol)
OC=COc1cccc(CO)c1	O=CCOc1cccc(CO)c1	-5.8	-6.3